Bonds broken and formed (calculated, isolated molecules, 298.15 K, bond dissociation enthalpies in kcal/mol, ±0.6 kcal/mol)

FCC=Cc1cccc(C(F)(F)F)c1 + C -> CCC=Cc1cccc(C(F)(F)F)c1 + F; broken C-F in FCC=Cc1cccc(C(F)(F)F)c1 92.7, C-H in C 104.7; formed C-C in CCC=Cc1cccc(C(F)(F)F)c1 70.9, F-H in F 136.3; ΔH 197.4 - 207.2 = -9.8 kcal/mol

O=Cc1nc(CO)cnc1Cl + CCl -> CC=O + OCc1cnc(Cl)c(Cl)n1; broken C-C in O=Cc1nc(CO)cnc1Cl 90.3, C-Cl in CCl 83.6; formed C-C in CC=O 84.4, C-Cl in OCc1cnc(Cl)c(Cl)n1 92.0; ΔH 173.9 - 176.4 = -2.5 kcal/mol